**Conformers, calculated (gas phase, atoms numbered as in the SMILES, hydrogens last, from a machine-learned potential, ±0.004 eV)**

COC(=O)c1ccc2cc(S)oc2c1

conformer  shape                                                   ΔE (eV)
1          C1-O2-C3-O4 0°; O2-C3-C5-C6 -179°; C9-C10-S11-H21 131°  0.000
2          C1-O2-C3-O4 0°; O2-C3-C5-C6 0°; C9-C10-S11-H21 -132°    0.003
3          C1-O2-C3-O4 0°; O2-C3-C5-C6 -179°; C9-C10-S11-H21 2°    0.035
4          C1-O2-C3-O4 1°; O2-C3-C5-C6 0°; C9-C10-S11-H21 -1°      0.039

COC(=O)c1ccc2cc([N+](=O)[O-])oc2c1

conformer  shape                                                ΔE (eV)
1          C1-O2-C3-O4 0°; O2-C3-C5-C6 180°; C9-C10-N11-O12 0°  0.000
2          C1-O2-C3-O4 0°; O2-C3-C5-C6 0°; C9-C10-N11-O12 179°  0.008

COc1cc2ccc(Br)cc2o1

conformer  shape             ΔE (eV)
1          C1-O2-C3-C4 0°    0.000
2          C1-O2-C3-C4 179°  0.066

19
COc1cc2ccc(Br)cc2o1 conformer 1, 0.000 eV
C 1.6797 0.1232 3.2947
O 1.5616 -0.8407 2.2548
C 0.8357 -0.4280 1.2257
C 0.1780 0.7232 0.9355
C -0.4082 0.4951 -0.3628
C -1.1960 1.2318 -1.2463
C -1.5754 0.6499 -2.4502
C -1.1726 -0.6496 -2.7643
Br -1.7104 -1.3990 -4.4141
C -0.3885 -1.4150 -1.9106
C -0.0330 -0.8013 -0.7265
O 0.7346 -1.3701 0.2552
H 2.1578 1.0284 2.9205
H 0.6974 0.3650 3.7003
H 2.2962 -0.3341 4.0587
H 0.1166 1.6031 1.5482
H -1.5106 2.2379 -1.0090
H -2.1843 1.1985 -3.1529
H -0.0787 -2.4185 -2.1570

19
COc1cc2ccc(Br)cc2o1 conformer 2, 0.066 eV
C -1.1823 3.3295 -0.6979
O -1.3151 2.5654 0.5028
C -0.7795 1.3512 0.5023
C -0.7372 0.4290 1.4928
C -0.0375 -0.6949 0.9282
C 0.3510 -1.9581 1.3760
C 1.0329 -2.7986 0.5047
C 1.3251 -2.3833 -0.7962
Br 2.2457 -3.5657 -1.9486
C 0.9594 -1.1332 -1.2787
C 0.2827 -0.3305 -0.3828
O -0.1752 0.9358 -0.6486
H -0.1339 3.4855 -0.9407
H -1.6794 2.8318 -1.5271
H -1.6632 4.2769 -0.4866
H -1.1478 0.5438 2.4784
H 0.1269 -2.2873 2.3803
H 1.3413 -3.7820 0.8261
H 1.1862 -0.8152 -2.2844

COc1cc2ccc(C#N)cc2o1

conformer  shape              ΔE (eV)
1          C1-O2-C3-C4 -1°    0.000
2          C1-O2-C3-C4 -180°  0.058